A relaxed molecule: computed positions (Å); atoms in the order of the SMILES, hydrogens last

{"atoms": ["N", "C", "C", "C", "C", "C", "C", "N", "H", "H", "H", "H", "H", "H", "H", "H"],
 "positions": [[1.317, -2.389, 1.861], [1.127, -1.906, 0.827], [0.833, -1.302, -0.475], [-0.649, -1.165, -0.7], [-1.291, -0.002, -0.884], [-0.729, 1.346, -0.8], [0.006, 1.829, 0.219], [0.44, 1.129, 1.328], [1.264, -1.945, -1.244], [1.324, -0.333, -0.528], [-1.207, -2.09, -0.766], [-2.342, -0.064, -1.145], [-1.005, 2.047, -1.575], [0.338, 2.858, 0.184], [-0.077, 0.296, 1.561], [0.652, 1.688, 2.135]]}

Bonds of each atom but hydrogen, with their lengths:
N1: C2 1.157
C2: N1 1.157, C3 1.465
C3: C2 1.465, C4 1.505, H9 1.091, H10 1.088
C4: C3 1.505, C5 1.341, H11 1.082
C5: C4 1.341, C6 1.463, H12 1.085
C6: C5 1.463, C7 1.346, H13 1.081
C7: C6 1.346, N8 1.381, H14 1.082
N8: C7 1.381, H15 1.008, H16 1.004

Double bonds: C4=C5, C6=C7
Triple bond: N1#C2

SMILES: N#CC/C=C\C=C/N